Bonds broken and formed, computed (isolated molecules, 298.15 K, bond dissociation enthalpies in kJ/mol, ±1.9 kJ/mol)

O=CN1CCCO1 + O → O=C(O)N1CCCO1 + [H][H]
Broken: C-H in O=CN1CCCO1 399.5, O-H in O 496.4
Formed: C-O in O=C(O)N1CCCO1 454.7, H-H in [H][H] 435.4
ΔH = 895.9 - 890.1 = 5.8 kJ/mol